Computed geometry (isolated molecules, Å, at the energy minimum)

21
C8H11NO
H -2.3060 0.8331 -0.1272
C 2.0236 -0.5185 1.7372
H 0.2979 2.4059 -0.3679
H -2.1619 2.5528 -0.4834
H 0.5751 -0.9941 -2.2779
H 1.7448 1.5289 1.1995
H -0.3684 1.3181 -1.5972
C -0.0145 -1.5721 -1.5811
C 0.7176 -2.2069 -0.4334
O -1.6717 2.0828 1.4042
C -1.6902 1.7224 0.0366
C -0.1655 -1.0201 -0.1859
C -0.2873 1.4998 -0.5234
C 1.3839 0.5283 1.0035
C 0.3831 0.3255 0.1291
N 2.5594 -1.3371 2.3582
H -1.1178 -1.2315 0.2861
H 1.7847 -2.0596 -0.3842
H -0.8557 -2.0912 -2.0132
H -1.2083 1.3979 1.8923
H 0.3772 -3.1644 -0.0717

Structure: N#C/C=C(/CCO)C1CC1